Electron affinities of radicals, calculated (isolated molecules, 298.15 K, ±2 kJ/mol)

radical: anion; electron affinity (kJ/mol)
CN(C)[CH]C(=O)N(C)CS(C)(=O)=O: CN(C)[CH-]C(=O)N(C)CS(C)(=O)=O; 159.2
CN(C)CC(=O)N(C)[CH]S(C)(=O)=O: CN(C)CC(=O)N(C)[CH-]S(C)(=O)=O; 205.0
[CH2]S(=O)(=O)CN(C)C(=O)CN(C)C: [CH2-]S(=O)(=O)CN(C)C(=O)CN(C)C; 247.5
CN(C)CN(C)C(=O)[CH]Br: CN(C)CN(C)C(=O)[CH-]Br; 190.4
CN(C)CN(C)C(=O)[CH]C#N: CN(C)CN(C)C(=O)[CH-]C#N; 257.2
CN(C)CN(C)C(=O)[CH]C(=O)O: CN(C)CN(C)C(=O)[CH-]C(=O)O; 284.4
CN(C)CN(C)C(=O)CC([O])=O: CN(C)CN(C)C(=O)CC(=O)[O-]; 370.9